Bonds broken and formed, calculated (gas phase, 298.15 K, bond dissociation enthalpies in kJ/mol, ±2 kJ/mol)

NCCC(=O)CCN + C (methane) -> CC(=O)CCN + CCN (ethylamine): ΔH 16 kJ/mol
  broken: C-C in NCCC(=O)CCN 360, C-H in C (methane) 438
  formed: C-C in CC(=O)CCN 356, C-H in CCN (ethylamine) 426

NCCC(=O)CN + ClCl (chlorine) -> NCCl + NCCC(=O)Cl: ΔH -131 kJ/mol
  broken: C-C in NCCC(=O)CN 325, Cl-Cl in ClCl (chlorine) 242
  formed: C-Cl in NCCl 343, C-Cl in NCCC(=O)Cl 355